# Computed binding of pairs of molecules (gas phase, best geometry found, against the relaxed molecules far apart, ±0.4 kJ/mol)

pair: binding energy (kJ/mol)
CC(C)CS with CCO: 19.8
CC(=N)O with N#Cc1ccccc1: 31.1

24
CC(C)CS and CCO, binding energy 19.8 kJ/mol
C 2.6001 0.9096 1.1685
C 2.1442 -0.4116 0.5583
C 2.3480 -1.5572 1.5387
C 0.6884 -0.2795 0.1253
S 0.0250 -1.7068 -0.7845
H 3.6495 0.8614 1.4565
H 2.0182 1.1359 2.0639
H 2.4763 1.7359 0.4689
H 2.7427 -0.6044 -0.3373
H 3.3975 -1.6407 1.8194
H 2.0290 -2.5075 1.1152
H 1.7718 -1.3800 2.4494
H 0.0422 -0.1900 1.0013
H 0.5369 0.6128 -0.4799
H 0.8198 -1.5898 -1.8551
C -3.4476 0.6982 -0.3285
C -3.1014 0.9417 -1.7839
O -1.7033 0.8979 -2.0176
H -4.5233 0.7726 -0.1688
H -2.9497 1.4304 0.3053
H -3.1283 -0.2980 -0.0204
H -3.4227 1.9358 -2.0896
H -3.6183 0.2188 -2.4221
H -1.3950 0.0148 -1.7830

22
CC(=N)O and N#Cc1ccccc1, binding energy 31.1 kJ/mol
C 2.7985 -0.8218 3.5115
C 1.9674 -0.2109 2.4263
N 1.3923 -0.8082 1.4588
O 1.8761 1.1140 2.5816
H 2.3398 -0.6174 4.4772
H 2.8940 -1.8946 3.3752
H 3.7861 -0.3648 3.5153
H 1.5843 -1.8024 1.5208
H 1.3289 1.4908 1.8718
N 0.2032 2.3720 0.5260
C -0.3621 1.7375 -0.2595
C -1.0450 0.9171 -1.2161
C -1.9396 1.4882 -2.1224
C -2.5902 0.6719 -3.0369
C -2.3483 -0.6987 -3.0431
C -1.4555 -1.2599 -2.1352
C -0.7962 -0.4569 -1.2142
H -2.1181 2.5533 -2.1040
H -3.2851 1.1035 -3.7421
H -2.8582 -1.3302 -3.7566
H -1.2735 -2.3248 -2.1433
H -0.0986 -0.8575 -0.4909